Relaxed molecules: computed positions (Å); atoms in the order of the SMILES, hydrogens last

**CC(C)(C)[C@@H]1COCO1**

Bonds of each atom but hydrogen, with their lengths:
C1: C2 1.527, H10 1.087, H11 1.090, H12 1.090
C2: C1 1.527, C3 1.528, C4 1.527, C5 1.531
C3: C2 1.528, H13 1.091, H14 1.090, H15 1.091
C4: C2 1.527, H16 1.090, H17 1.088, H18 1.092
C5: C2 1.531, C6 1.541, O9 1.431, H19 1.094
C6: C5 1.541, O7 1.420, H20 1.093, H21 1.086
O7: C6 1.420, C8 1.400
C8: O7 1.400, O9 1.406, H22 1.098, H23 1.086
O9: C5 1.431, C8 1.406

Angles: C1–C2–C3 110°, C1–C2–C4 110°, C1–C2–C5 111°, C3–C2–C4 109°, C3–C2–C5 109°, C4–C2–C5 108°, C2–C5–C6 116°, C2–C5–O9 110°, C6–C5–O9 103°, C5–C6–O7 104°, C6–O7–C8 103°, O7–C8–O9 106°, C5–O9–C8 107°

atom x y z
C1 -0.699 -1.296 0.829
C2 -0.620 0.202 0.546
C3 -1.946 0.702 -0.025
C4 -0.319 0.952 1.842
C5 0.492 0.515 -0.459
C6 0.445 -0.265 -1.787
O7 1.456 -1.251 -1.643
C8 2.439 -0.588 -0.899
O9 1.762 0.148 0.089
H10 0.236 -1.657 1.251
H11 -0.904 -1.869 -0.075
H12 -1.500 -1.495 1.541
H13 -2.229 0.165 -0.931
H14 -2.743 0.559 0.705
H15 -1.896 1.766 -0.261
H16 -1.103 0.767 2.577
H17 0.632 0.631 2.261
H18 -0.268 2.028 1.665
H19 0.488 1.592 -0.653
H20 0.675 0.390 -2.631
H21 -0.499 -0.770 -1.970
H22 3.013 0.088 -1.547
H23 3.088 -1.319 -0.425

**CC(C)C/C(=N\O)C1CCC1**

Bonds of each atom but hydrogen, with their lengths:
C1: C2 1.522, H12 1.091, H13 1.091, H14 1.090
C2: C1 1.522, C3 1.523, C4 1.536, H15 1.095
C3: C2 1.523, H16 1.091, H17 1.090, H18 1.089
C4: C2 1.536, C5 1.500, H19 1.089, H20 1.093
C5: C4 1.500, N6 1.280, C8 1.493
N6: C5 1.280, O7 1.411
O7: N6 1.411, H21 0.959
C8: C5 1.493, C9 1.540, C11 1.553, H22 1.094
C9: C8 1.540, C10 1.544, H23 1.087, H24 1.088
C10: C9 1.544, C11 1.544, H25 1.088, H26 1.088
C11: C8 1.553, C10 1.544, H27 1.087, H28 1.090

Angles: C1–C2–C3 111°, C1–C2–C4 110°, C3–C2–C4 112°, C2–C4–C5 113°, C4–C5–N6 126°, C4–C5–C8 118°, N6–C5–C8 117°, C5–N6–O7 112°, C5–C8–C9 121°, C5–C8–C11 118°, C9–C8–C11 88°, C8–C9–C10 88°, C9–C10–C11 89°, C8–C11–C10 88°

atom x y z
C1 2.244 -1.652 -1.718
C2 1.437 -0.466 -1.210
C3 2.272 0.807 -1.237
C4 0.914 -0.768 0.202
C5 0.032 0.315 0.748
N6 0.378 1.194 1.611
O7 1.724 1.048 2.008
C8 -1.378 0.376 0.261
C9 -2.387 1.352 0.895
C10 -3.463 0.253 0.755
C11 -2.328 -0.789 0.652
H12 3.109 -1.824 -1.076
H13 1.646 -2.565 -1.729
H14 2.609 -1.473 -2.729
H15 0.575 -0.329 -1.871
H16 3.141 0.703 -0.586
H17 1.703 1.669 -0.890
H18 2.624 1.014 -2.247
H19 1.759 -0.929 0.870
H20 0.331 -1.692 0.168
H21 1.806 1.743 2.664
H22 -1.377 0.486 -0.827
H23 -2.553 2.301 0.392
H24 -2.131 1.537 1.936
H25 -4.180 0.138 1.565
H26 -4.001 0.341 -0.187
H27 -2.445 -1.612 -0.049
H28 -2.060 -1.181 1.633

**CC(C)C[C@@H](B(O)O)C(=O)O**

Bonds of each atom but hydrogen, with their lengths:
C1: C2 1.524, H12 1.090, H13 1.093, H14 1.089
C2: C1 1.524, C3 1.524, C4 1.531, H15 1.093
C3: C2 1.524, H16 1.089, H17 1.090, H18 1.092
C4: C2 1.531, C5 1.526, H19 1.096, H20 1.092
C5: C4 1.526, B6 1.611, C9 1.496, H21 1.095
B6: C5 1.611, O7 1.351, O8 1.358
O7: B6 1.351, H22 0.964
O8: B6 1.358, H23 0.956
C9: C5 1.496, O10 1.212, O11 1.344
O10: C9 1.212
O11: C9 1.344, H24 0.967

Angles: C1–C2–C3 110°, C1–C2–C4 112°, C3–C2–C4 109°, C2–C4–C5 116°, C4–C5–B6 115°, C4–C5–C9 116°, B6–C5–C9 107°, C5–B6–O7 121°, C5–B6–O8 122°, O7–B6–O8 117°, C5–C9–O10 124°, C5–C9–O11 114°, O10–C9–O11 122°

atom x y z
C1 -1.049 0.392 1.972
C2 -1.035 0.887 0.531
C3 -2.438 1.294 0.098
C4 -0.492 -0.173 -0.431
C5 0.943 -0.626 -0.179
B6 1.417 -1.920 -1.014
O7 2.715 -2.295 -1.034
O8 0.540 -2.707 -1.689
C9 1.997 0.421 -0.357
O10 3.132 0.314 0.055
O11 1.609 1.482 -1.085
H12 -0.047 0.192 2.353
H13 -1.631 -0.529 2.054
H14 -1.506 1.132 2.628
H15 -0.390 1.767 0.470
H16 -2.442 1.675 -0.922
H17 -2.840 2.068 0.751
H18 -3.114 0.438 0.142
H19 -1.151 -1.044 -0.346
H20 -0.582 0.196 -1.455
H21 1.057 -0.957 0.859
H22 3.274 -1.672 -0.556
H23 -0.357 -2.378 -1.670
H24 2.390 2.045 -1.174

**O=CC[C@@H](CC(=O)O)C(F)(F)F**

Bonds of each atom but hydrogen, with their lengths:
O1: C2 1.206
C2: O1 1.206, C3 1.507, H13 1.102
C3: C2 1.507, C4 1.525, H14 1.093, H15 1.091
C4: C3 1.525, C5 1.536, C9 1.511, H16 1.091
C5: C4 1.536, C6 1.503, H17 1.088, H18 1.087
C6: C5 1.503, O7 1.205, O8 1.340
O7: C6 1.205
O8: C6 1.340, H19 0.967
C9: C4 1.511, F10 1.337, F11 1.337, F12 1.341
F10: C9 1.337
F11: C9 1.337
F12: C9 1.341

Angles: O1–C2–C3 124°, C2–C3–C4 113°, C3–C4–C5 113°, C3–C4–C9 110°, C5–C4–C9 109°, C4–C5–C6 111°, C5–C6–O7 125°, C5–C6–O8 112°, O7–C6–O8 123°, C4–C9–F10 111°, C4–C9–F11 112°, C4–C9–F12 112°, F10–C9–F11 107°, F10–C9–F12 107°, F11–C9–F12 107°

atom x y z
O1 0.132 -1.480 -1.975
C2 -0.828 -1.531 -1.246
C3 -0.827 -1.051 0.183
C4 0.404 -0.219 0.528
C5 0.218 1.271 0.204
C6 -0.141 1.454 -1.244
O7 -1.261 1.389 -1.683
O8 0.938 1.667 -2.010
C9 0.751 -0.371 1.991
F10 1.012 -1.645 2.301
F11 1.831 0.345 2.320
F12 -0.249 0.032 2.788
H13 -1.776 -1.972 -1.593
H14 -0.879 -1.950 0.803
H15 -1.749 -0.496 0.362
H16 1.258 -0.608 -0.029
H17 -0.599 1.671 0.801
H18 1.133 1.815 0.426
H19 0.632 1.683 -2.927

**C=C(COC)CO/C=C/Cl**

Bonds of each atom but hydrogen, with their lengths:
C1: C2 1.331, H11 1.082, H12 1.079
C2: C1 1.331, C3 1.503, C6 1.496
C3: C2 1.503, O4 1.416, H13 1.096, H14 1.091
O4: C3 1.416, C5 1.412
C5: O4 1.412, H15 1.093, H16 1.086, H17 1.094
C6: C2 1.496, O7 1.415, H18 1.097, H19 1.094
O7: C6 1.415, C8 1.349
C8: O7 1.349, C9 1.335, H20 1.081
C9: C8 1.335, Cl10 1.728, H21 1.075
Cl10: C9 1.728

Angles: C1–C2–C3 122°, C1–C2–C6 124°, C3–C2–C6 114°, C2–C3–O4 113°, C3–O4–C5 112°, C2–C6–O7 110°, C6–O7–C8 116°, O7–C8–C9 127°, C8–C9–Cl10 120°

atom x y z
C1 1.690 -1.284 0.569
C2 0.847 -0.256 0.639
C3 0.404 0.335 1.948
O4 -1.005 0.416 2.065
C5 -1.601 -0.859 2.182
C6 0.268 0.421 -0.563
O7 0.762 -0.177 -1.746
C8 0.321 0.357 -2.904
C9 -0.532 1.375 -3.041
Cl10 -0.971 1.920 -4.621
H11 2.066 -1.742 1.474
H12 2.022 -1.677 -0.379
H13 0.827 -0.246 2.775
H14 0.757 1.364 2.034
H15 -1.419 -1.474 1.297
H16 -2.669 -0.700 2.297
H17 -1.218 -1.390 3.058
H18 0.528 1.487 -0.550
H19 -0.824 0.353 -0.537
H20 0.748 -0.140 -3.764
H21 -0.998 1.914 -2.236

**CS[C@@H]1CCC=C[C@H]1NC(C)=O**

Bonds of each atom but hydrogen, with their lengths:
C1: S2 1.804, H13 1.087, H14 1.087, H15 1.088
S2: C1 1.804, C3 1.816
C3: S2 1.816, C4 1.523, C8 1.536, H16 1.090
C4: C3 1.523, C5 1.524, H17 1.089, H18 1.093
C5: C4 1.524, C6 1.498, H19 1.091, H20 1.094
C6: C5 1.498, C7 1.334, H21 1.084
C7: C6 1.334, C8 1.502, H22 1.083
C8: C3 1.536, C7 1.502, N9 1.457, H23 1.091
N9: C8 1.457, C10 1.359, H24 1.004
C10: N9 1.359, C11 1.509, O12 1.220
C11: C10 1.509, H25 1.086, H26 1.089, H27 1.087
O12: C10 1.220

Angles: C1–S2–C3 98°, S2–C3–C4 110°, S2–C3–C8 111°, C4–C3–C8 111°, C3–C4–C5 111°, C4–C5–C6 111°, C5–C6–C7 123°, C6–C7–C8 124°, C3–C8–C7 113°, C3–C8–N9 111°, C7–C8–N9 109°, C8–N9–C10 121°, N9–C10–C11 116°, N9–C10–O12 122°, C11–C10–O12 122°

atom x y z
C1 -0.012 2.868 1.458
S2 0.775 2.466 -0.115
C3 0.772 0.657 0.041
C4 1.874 0.056 -0.822
C5 1.647 0.360 -2.298
C6 0.235 0.064 -2.702
C7 -0.765 -0.072 -1.829
C8 -0.595 0.071 -0.344
N9 -0.807 -1.224 0.288
C10 -1.232 -1.318 1.575
C11 -1.459 -2.717 2.092
O12 -1.433 -0.329 2.261
H13 0.653 2.634 2.285
H14 -0.216 3.936 1.449
H15 -0.944 2.320 1.579
H16 0.952 0.435 1.093
H17 2.845 0.427 -0.496
H18 1.868 -1.027 -0.674
H19 2.336 -0.220 -2.914
H20 1.866 1.412 -2.504
H21 0.021 -0.020 -3.761
H22 -1.767 -0.285 -2.179
H23 -1.372 0.729 0.047
H24 -0.645 -2.059 -0.245
H25 -1.028 -2.797 3.086
H26 -2.532 -2.881 2.179
H27 -1.035 -3.482 1.446